**Conformers, computed (isolated molecules, atoms numbered as in the SMILES, hydrogens last, ±0.4 kJ/mol)**

**COCCN(C)/C=C/NC(C)=O**

conformer	shape	energy above the lowest (kJ/mol)
1	C1-O2-C3-C4 -174°; O2-C3-C4-N5 72°; C3-C4-N5-C6 71°; C4-N5-C7-C8 149°; C7-C8-N9-C10 -179°	0.0
2	C1-O2-C3-C4 179°; O2-C3-C4-N5 178°; C3-C4-N5-C6 69°; C4-N5-C7-C8 147°; C7-C8-N9-C10 178°	1.1
3	C1-O2-C3-C4 177°; O2-C3-C4-N5 -73°; C3-C4-N5-C6 73°; C4-N5-C7-C8 -8°; C7-C8-N9-C10 -171°	1.9
4	C1-O2-C3-C4 174°; O2-C3-C4-N5 -75°; C3-C4-N5-C6 137°; C4-N5-C7-C8 7°; C7-C8-N9-C10 -174°	5.7

**COCCN(C)/C=C\NC(C)=O**

conformer	shape	energy above the lowest (kJ/mol)
1	C1-O2-C3-C4 -110°; O2-C3-C4-N5 64°; C3-C4-N5-C6 90°; C4-N5-C7-C8 64°; C7-C8-N9-C10 -180°; hydrogen bond N9-H···O2 1.98 Å	0.0
2	C1-O2-C3-C4 175°; O2-C3-C4-N5 -71°; C3-C4-N5-C6 -91°; C4-N5-C7-C8 -74°; C7-C8-N9-C10 -179°; hydrogen bond N9-H···O2 1.93 Å	6.0
3	C1-O2-C3-C4 -176°; O2-C3-C4-N5 83°; C3-C4-N5-C6 173°; C4-N5-C7-C8 147°; C7-C8-N9-C10 179°	10.7
4	C1-O2-C3-C4 -171°; O2-C3-C4-N5 87°; C3-C4-N5-C6 178°; C4-N5-C7-C8 134°; C7-C8-N9-C10 -179°	10.8
5	C1-O2-C3-C4 84°; O2-C3-C4-N5 -177°; C3-C4-N5-C6 -165°; C4-N5-C7-C8 -115°; C7-C8-N9-C10 178°	12.3

**COC(=O)CSSCSC**

conformer	shape	energy above the lowest (kJ/mol)
1	C1-O2-C3-O4 2°; O2-C3-C5-S6 87°; C3-C5-S6-S7 78°; C5-S6-S7-C8 -90°; S6-S7-C8-S9 167°	0.0
2	C1-O2-C3-O4 -4°; O2-C3-C5-S6 -61°; C3-C5-S6-S7 -84°; C5-S6-S7-C8 102°; S6-S7-C8-S9 -65°	0.0
3	C1-O2-C3-O4 -1°; O2-C3-C5-S6 162°; C3-C5-S6-S7 -66°; C5-S6-S7-C8 98°; S6-S7-C8-S9 -157°	1.3
4	C1-O2-C3-O4 -2°; O2-C3-C5-S6 -119°; C3-C5-S6-S7 56°; C5-S6-S7-C8 91°; S6-S7-C8-S9 -67°	3.0

**CCCc1nncc2snnc12**

conformer	shape	energy above the lowest (kJ/mol)
1	C1-C2-C3-C4 179°; C2-C3-C4-N5 99°	0.0
2	C1-C2-C3-C4 63°; C2-C3-C4-N5 -103°	0.9
3	C1-C2-C3-C4 -63°; C2-C3-C4-N5 -79°	1.2

**N#Cc1ccc(/C(CC2CC2)=N\O)cc1**

conformer	shape	energy above the lowest (kJ/mol)
1	C5-C6-C7-C8 128°; C6-C7-C8-C9 -61°; C7-C8-C9-C10 -147°; C7-N12-O13-H25 -177°	0.0
2	C5-C6-C7-C8 58°; C6-C7-C8-C9 68°; C7-C8-C9-C10 -84°; C7-N12-O13-H25 178°	0.4

**NCc1cccc2c(S)ncnc12**

conformer	shape	energy above the lowest (kJ/mol)
1	H14-N1-C2-C3 62°; N1-C2-C3-C4 112°; C7-C8-S9-H21 180°	0.0
2	H14-N1-C2-C3 -174°; N1-C2-C3-C4 112°; C7-C8-S9-H21 180°	3.2
3	H14-N1-C2-C3 -75°; N1-C2-C3-C4 -8°; C7-C8-S9-H21 -180°	3.7
4	H14-N1-C2-C3 -60°; N1-C2-C3-C4 0°; C7-C8-S9-H21 -180°	6.0